## Calculated deprotonation enthalpies (gas phase, 298.15 K, machine-learned potential, ±2 kJ/mol)

### CC(C)(CCO)[N+](=O)[O-]

| ion formed | atom | deprotonation enthalpy (kJ/mol) |
| --- | --- | --- |
| CC(C)(CC[O-])[N+](=O)[O-] | O | 1517.9 |

### CC(C)(CCc1ccccc1)C(N)=O

| ion formed | atom | deprotonation enthalpy (kJ/mol) |
| --- | --- | --- |
| CC(C)(CCc1ccccc1)C([NH-])=O | N | 1482.2 |

### CC(C)(CCl)C(=O)O

| ion formed | atom | deprotonation enthalpy (kJ/mol) |
| --- | --- | --- |
| CC(C)(CCl)C(=O)[O-] | O | 1405.3 |

### CC(C)(CCl)C(N)=O

| ion formed | atom | deprotonation enthalpy (kJ/mol) |
| --- | --- | --- |
| CC(C)(CCl)C([NH-])=O | N | 1468.6 |